# Molecules in contact (computed, gas phase, best geometry found, against the relaxed molecules far apart, from a machine-learned potential, ±0.1 kcal/mol)

pair: binding energy (kcal/mol), closest contact
- c1ccsc1 with FC(F)F: 3.9, C···H 2.73 Å
- C/C=C/CCl with Cc1ccccc1: 4.6, H···C 2.73 Å
- Br[C@@H]1CO1 with Cc1ccccc1: 4.7, O···H 2.74 Å
- CC/C=C/CS with C1CCOC1: 4.9, H···O 2.12 Å
- Br with c1cc[nH]c1: 5.1, H···C 2.38 Å
- NC(=O)/C=C/S with CCl: 5.9, O···H 2.25 Å
- C=C=CCC=C with OC=O: 5.9, C···H 2.31 Å
- CC(=O)[O-] with CC=O: 15.0, O···H 2.22 Å

14
c1ccsc1 and FC(F)F, binding energy 3.9 kcal/mol
C 1.474 0.193 -0.344
C 0.648 0.146 -1.502
C -0.281 1.148 -1.520
S -0.153 2.150 -0.138
C 1.149 1.230 0.484
H 2.263 -0.511 -0.134
H 0.737 -0.596 -2.280
H -1.024 1.353 -2.271
H 1.599 1.496 1.425
F -0.811 -1.014 2.439
C -1.271 -1.270 1.215
F -0.672 -2.373 0.769
F -2.578 -1.516 1.306
H -1.081 -0.435 0.550

22
Br[C@@H]1CO1 and Cc1ccccc1, binding energy 4.7 kcal/mol
Br -1.731 2.804 1.305
C -1.765 1.123 2.230
C -0.646 0.204 2.102
O -1.922 -0.019 1.452
H -2.375 1.199 3.119
H 0.161 0.457 1.430
H -0.429 -0.485 2.908
C -1.405 -1.014 -1.717
C -0.058 -0.563 -1.228
C 0.324 0.774 -1.296
C 1.564 1.191 -0.818
C 2.444 0.269 -0.263
C 2.074 -1.072 -0.190
C 0.835 -1.480 -0.669
H -1.967 -0.182 -2.135
H -1.987 -1.432 -0.897
H -1.304 -1.780 -2.487
H -0.361 1.501 -1.713
H 1.838 2.235 -0.875
H 3.407 0.590 0.109
H 2.751 -1.797 0.239
H 0.552 -2.523 -0.606